**Reaction thermochemistry, computed (isolated molecules, 298.15 K, ±3 kJ/mol)**

| reaction | ΔH (kJ/mol) |
| --- | --- |
| COCC(C)(O)O ⇌ C=C(O)COC + water (O) | 74.0 |
| COCC(C)(O)O + methane (C) ⇌ ethane (CC) + COCC(O)O | 37.6 |
| COC(CCCO)=NCS(C)=O ⇌ COC(CCC=O)=NCS(C)=O + hydrogen ([H][H]) | 74.4 |
| COC(CCCO)=NCS(C)=O + hydrogen ([H][H]) ⇌ COC(CCCO)NCS(C)=O | -48.1 |